Effects of one substituent (computed, gas phase)

**Length of the C=O bond**

substituent: molecule, length of the C=O bond (Å)
4-chlorophenyl: O=C(Nc1ccc(Cl)cc1)NC1CCC1, 1.215
H: NC(=O)NC1CCC1, 1.215
propynyl: CC#CNC(=O)NC1CCC1, 1.215
formyl: O=CNC(=O)NC1CCC1, 1.215
dimethylamino: CN(C)NC(=O)NC1CCC1, 1.218
benzyl: O=C(NCc1ccccc1)NC1CCC1, 1.219

**Length of the N:N bond**

substituent: molecule, length of the N:N bond (Å)
cyano: C#Cc1cc(C#N)n[nH]1, 1.330
carboxy: C#Cc1cc(C(=O)O)n[nH]1, 1.330
trifluoromethyl: C#Cc1cc(C(F)(F)F)n[nH]1, 1.331
phenyl: C#Cc1cc(-c2ccccc2)n[nH]1, 1.336
4-fluorophenyl: C#Cc1cc(-c2ccc(F)cc2)n[nH]1, 1.336
H: C#Cc1ccn[nH]1, 1.338
tert-butyl: C#Cc1cc(C(C)(C)C)n[nH]1, 1.338
hydroxymethyl: C#Cc1cc(CO)n[nH]1, 1.339
cyclopropyl: C#Cc1cc(C2CC2)n[nH]1, 1.340
chloro: C#Cc1cc(Cl)n[nH]1, 1.340
benzyl: C#Cc1cc(Cc2ccccc2)n[nH]1, 1.341
isopropyl: C#Cc1cc(C(C)C)n[nH]1, 1.341
acetamido: C#Cc1cc(NC(C)=O)n[nH]1, 1.342
fluoro: C#Cc1cc(F)n[nH]1, 1.344